# Bond dissociation enthalpies (computed, gas phase, 298.15 K, ±0.6 kcal/mol)

## CC(=O)OCC(=O)c1cccc(CO)c1

bond	radicals formed	bond dissociation enthalpy (kcal/mol)
C-H	CC(=O)OCC(=O)c1c[c]cc(CO)c1 + [H]	112.8
C-H	CC(=O)OCC(=O)c1cc[c]c(CO)c1 + [H]	112.8
C-H	CC(=O)OCC(=O)c1[c]c(CO)ccc1 + [H]	112.4
C-H	CC(=O)OCC(=O)c1[c]ccc(CO)c1 + [H]	111.8
O-H	CC(=O)OCC(=O)c1cccc(C[O])c1 + [H]	105.1
C-O	C[C]=O + [O]CC(=O)c1cccc(CO)c1	100.4
C-C	CC(=O)OCC(=O)c1c[c]ccc1 + [CH2]O	99.4
C-H	[CH2]C(=O)OCC(=O)c1cccc(CO)c1 + [H]	98.9
C-C	CC(=O)OC[C]=O + OCc1c[c]ccc1	98.6
C-C	[CH3] + O=[C]OCC(=O)c1cccc(CO)c1	96.1
C-H	CC(=O)O[CH]C(=O)c1cccc(CO)c1 + [H]	91.0
C-H	CC(=O)OCC(=O)c1cccc([CH]O)c1 + [H]	83.0
C-C	[CH2]OC(C)=O + O=[C]c1cccc(CO)c1	82.0
C-O	[CH2]c1cccc(C(=O)COC(C)=O)c1 + [OH]	81.6
C-O	CC([O])=O + [CH2]C(=O)c1cccc(CO)c1	81.5

## CNC(=O)C(N)c1ccc(C)cc1

bond	radicals formed	bond dissociation enthalpy (kcal/mol)
C-H	CNC(=O)C(N)c1c[c]c(C)cc1 + [H]	112.5
C-H	CNC(=O)C(N)c1[c]cc(C)cc1 + [H]	112.2
N-H	C[N]C(=O)C(N)c1ccc(C)cc1 + [H]	108.0
C-C	CNC(=O)C(N)c1cc[c]cc1 + [CH3]	103.4
N-H	CNC(=O)C([NH])c1ccc(C)cc1 + [H]	101.1
C-N	C[NH] + Cc1ccc(C(N)[C]=O)cc1	99.0
C-N	[CH3] + Cc1ccc(C(N)C([NH])=O)cc1	96.7
C-H	[CH2]NC(=O)C(N)c1ccc(C)cc1 + [H]	93.2
C-H	[CH2]c1ccc(C(N)C(=O)NC)cc1 + [H]	89.4
C-C	CNC(=O)[CH]N + Cc1cc[c]cc1	86.6
C-H	CNC(=O)[C](N)c1ccc(C)cc1 + [H]	76.7
C-N	CNC(=O)[CH]c1ccc(C)cc1 + [NH2]	72.7
C-C	CN[C]=O + Cc1ccc([CH]N)cc1	70.7

## C#Cc1cncc(F)c1

bond	radicals formed	bond dissociation enthalpy (kcal/mol)
C-C	[C]#C + Fc1c[c]cnc1	139.2
C-H	[C]#Cc1cncc(F)c1 + [H]	132.1
C-F	C#Cc1c[c]cnc1 + [F]	125.1
C-H	C#Cc1[c]c(F)cnc1 + [H]	116.1
C-H	C#Cc1[c]ncc(F)c1 + [H]	109.4
C-H	C#Cc1cn[c]c(F)c1 + [H]	108.6